Calculated conformers (isolated molecules, atoms numbered as in the SMILES, hydrogens last, ±0.004 eV)

**C=CCCOCOCCC#N**

conformer	shape	energy above the lowest (eV)
1	C1-C2-C3-C4 117°; C2-C3-C4-O5 -69°; C3-C4-O5-C6 179°; C4-O5-C6-O7 -73°; O5-C6-O7-C8 -74°	0.000
2	C1-C2-C3-C4 -116°; C2-C3-C4-O5 69°; C3-C4-O5-C6 -179°; C4-O5-C6-O7 73°; O5-C6-O7-C8 72°	0.043
3	C1-C2-C3-C4 -119°; C2-C3-C4-O5 -174°; C3-C4-O5-C6 -103°; C4-O5-C6-O7 68°; O5-C6-O7-C8 67°	0.045
4	C1-C2-C3-C4 -117°; C2-C3-C4-O5 -177°; C3-C4-O5-C6 -177°; C4-O5-C6-O7 -68°; O5-C6-O7-C8 -66°	0.064
5	C1-C2-C3-C4 116°; C2-C3-C4-O5 175°; C3-C4-O5-C6 86°; C4-O5-C6-O7 72°; O5-C6-O7-C8 67°	0.095

**COC1CCN(C(C)=O)CC1**

conformer	shape	energy above the lowest (eV)
1	C1-O2-C3-C4 -171°; C5-N6-C7-C8 8°	0.000
2	C1-O2-C3-C4 69°; C5-N6-C7-C8 15°	0.090
3	C1-O2-C3-C4 -173°; C5-N6-C7-C8 -1°	0.163
4	C1-O2-C3-C4 80°; C5-N6-C7-C8 0°	0.170
5	C1-O2-C3-C4 173°; C5-N6-C7-C8 -174°	0.183

**CC(C)CS(=O)(=O)NCC(N)=O**

conformer	shape	energy above the lowest (eV)
1	C1-C2-C4-S5 68°; C2-C4-S5-O6 53°; C4-S5-N8-C9 -87°; S5-N8-C9-C10 -92°; N8-C9-C10-N11 46°; hydrogen bond N11-H···O6 2.02 Å	0.000
2	C1-C2-C4-S5 -81°; C2-C4-S5-O6 179°; C4-S5-N8-C9 -89°; S5-N8-C9-C10 -93°; N8-C9-C10-N11 53°; hydrogen bond N11-H···O6 2.03 Å	0.006
3	C1-C2-C4-S5 162°; C2-C4-S5-O6 -170°; C4-S5-N8-C9 103°; S5-N8-C9-C10 91°; N8-C9-C10-N11 -66°; hydrogen bond N11-H···O7 2.06 Å	0.017
4	C1-C2-C4-S5 172°; C2-C4-S5-O6 -33°; C4-S5-N8-C9 86°; S5-N8-C9-C10 93°; N8-C9-C10-N11 -46°; hydrogen bond N11-H···O7 2.03 Å	0.028
5	C1-C2-C4-S5 -169°; C2-C4-S5-O6 55°; C4-S5-N8-C9 -66°; S5-N8-C9-C10 -135°; N8-C9-C10-N11 18°	0.039

**O=C(O)[SiH2]OCBr**

conformer	shape	energy above the lowest (eV)
1	O1-C2-O3-H8 0°; O1-C2-Si4-O5 -7°; C2-Si4-O5-C6 -44°; Si4-O5-C6-Br7 -54°	0.000
2	O1-C2-O3-H8 0°; O1-C2-Si4-O5 179°; C2-Si4-O5-C6 -46°; Si4-O5-C6-Br7 -51°	0.024
3	O1-C2-O3-H8 0°; O1-C2-Si4-O5 25°; C2-Si4-O5-C6 -57°; Si4-O5-C6-Br7 159°	0.134

**C[Si](C)(C)C/C(=N/O)[N+](=O)[O-]**

conformer	shape	energy above the lowest (eV)
1	C1-Si2-C5-C6 44°; Si2-C5-C6-N7 -110°; C6-N7-O8-H23 178°; C5-C6-N9-O10 -96°	0.000
2	C1-Si2-C5-C6 -49°; Si2-C5-C6-N7 -93°; C6-N7-O8-H23 -1°; C5-C6-N9-O10 -174°; hydrogen bond O8-H···O10 1.68 Å	0.013
3	C1-Si2-C5-C6 63°; Si2-C5-C6-N7 -2°; C6-N7-O8-H23 180°; C5-C6-N9-O10 -89°	0.033

**CC(=O)O[C@H]1CCC[C@H]1S**

conformer	shape	energy above the lowest (eV)
1	C1-C2-O4-C5 179°; C2-O4-C5-C6 84°; C8-C9-S10-H22 62°	0.000
2	C1-C2-O4-C5 -178°; C2-O4-C5-C6 165°; C8-C9-S10-H22 167°	0.023
3	C1-C2-O4-C5 -179°; C2-O4-C5-C6 77°; C8-C9-S10-H22 166°	0.027
4	C1-C2-O4-C5 179°; C2-O4-C5-C6 83°; C8-C9-S10-H22 -85°	0.050
5	C1-C2-O4-C5 -179°; C2-O4-C5-C6 76°; C8-C9-S10-H22 -50°	0.070